A distorted molecule, calculated positions (Å) and forces (eV/Å, ±0.009). Atoms in the order of the SMILES, hydrogens last

C=C(C#CC)CO/C=C\CC

Energy above the relaxed shape: 0.93 eV

atom x y z Fx Fy Fz
C1 1.13 1.52 0.84 0.00 0.01 0.05
C2 1.26 1.02 -0.39 0.01 -0.02 -0.03
C3 2.03 1.68 -1.41 -0.01 0.00 0.01
C4 2.65 2.17 -2.32 0.00 0.00 0.01
C5 3.41 2.79 -3.40 0.03 0.00 -0.03
C6 0.64 -0.28 -0.82 0.01 0.03 -0.02
O7 -0.16 -0.88 0.18 -0.06 0.00 0.02
C8 -1.41 -0.34 0.31 0.06 -0.06 0.02
C9 -2.25 -0.74 1.27 -0.17 -0.17 -0.02
C10 -1.95 -1.79 2.29 0.43 1.45 1.30
C11 -2.85 -2.94 2.29 1.36 -2.66 -6.45
H12 1.60 2.46 1.11 -0.01 -0.01 -0.01
H13 0.54 1.00 1.58 0.01 0.01 -0.01
H14 4.47 2.86 -3.13 -0.02 0.00 0.00
H15 3.33 2.20 -4.31 0.00 0.01 0.01
H16 3.05 3.79 -3.60 0.00 0.00 0.00
H17 0.05 -0.11 -1.73 0.00 -0.01 0.00
H18 1.42 -0.99 -1.07 0.00 0.00 0.00
H19 -1.67 0.41 -0.42 -0.01 0.01 0.02
H20 -3.22 -0.27 1.27 0.00 0.00 0.00
H21 -2.12 -1.38 3.29 0.48 0.69 0.12
H22 -0.89 -2.06 2.23 -0.14 -0.20 -0.01
H23 -2.63 -3.48 1.12 -0.65 1.18 2.84
H24 -3.87 -2.78 2.15 -1.59 0.61 0.56
H25 -2.60 -3.78 2.87 0.25 -0.86 1.62